**Enthalpies of isomers (computed, gas phase, 298.15 K, from a machine-learned potential, ±0.5 kcal/mol)**

C9H5BrN2O3

isomer	enthalpy above the lowest of these (kcal/mol)
O=[N+]([O-])c1ccc(-c2cc(Br)on2)cc1	112.0
O=Cc1c(Br)c(C(=O)O)cc2nc[nH]c12	0.0

C7H10BrF

isomer	enthalpy above the lowest of these (kcal/mol)
C#CCCC[C@H](Br)CF	0.2
C#CC[C@H](Br)CCCF	0.0